Calculated geometry and vibrations (isolated molecules, Å, at the energy minimum)

CO/C=N\CB(O)O, C3H8BNO3:

Vibrational wavenumbers, cm⁻¹: 21, 70, 100, 110, 155, 216, 325, 410, 416, 488, 494, 594, 703, 739, 826, 875, 945, 977, 1033, 1066, 1100, 1150, 1184, 1214, 1252, 1278, 1407, 1412, 1438, 1467, 1484, 1510, 1512, 1735, 3021, 3038, 3059, 3113, 3133, 3170, 3735, 3861
Zero-point energy: 334 kJ/mol
Entropy at 298.15 K (vibrations below 60 cm^-1 counted as 60): 399.8 J/(mol K)
Rotational constants (GHz): 6.496, 0.813, 0.729

16
CO/C=N\CB(O)O C3H8BNO3
N -0.245 0.137 0.785
O -2.911 -2.034 -0.714
H 3.427 1.056 0.156
B -2.178 -1.278 0.149
C 0.851 0.727 0.590
H -3.704 -2.375 -0.295
H 3.159 1.344 -1.575
H 1.325 1.293 1.388
O -2.598 -1.091 1.426
H -1.009 0.055 -1.186
H 2.544 2.507 -0.384
C 2.733 1.453 -0.584
O 1.515 0.713 -0.586
C -0.832 -0.611 -0.336
H -1.946 -0.532 1.869
H -0.130 -1.364 -0.704

CO/C=C/C=N/OC(C)=O, C6H9NO3:

Vibrational wavenumbers, cm⁻¹: 47, 59, 76, 139, 178, 197, 208, 252, 260, 328, 405, 426, 431, 549, 571, 615, 676, 842, 856, 952, 976, 996, 998, 1030, 1068, 1184, 1190, 1215, 1257, 1262, 1287, 1363, 1392, 1408, 1472, 1477, 1483, 1505, 1514, 1646, 1698, 1831, 3033, 3074, 3106, 3128, 3151, 3173, 3183, 3196, 3221
Zero-point energy: 392 kJ/mol
Entropy at 298.15 K (vibrations below 60 cm^-1 counted as 60): 434.3 J/(mol K)
Rotational constants (GHz): 5.376, 0.408, 0.381

19
CO/C=C/C=N/OC(C)=O C6H9NO3
H 0.930 -3.439 -0.759
H 2.491 -2.599 -0.575
H 2.346 -3.977 -1.693
H -1.884 1.046 2.624
C -1.424 2.030 2.670
H 0.666 -0.567 -2.970
O 1.513 -2.278 -2.373
C -1.671 2.782 1.398
O -1.221 2.225 0.230
C 0.490 -0.705 -0.864
C -0.202 0.555 -0.752
C 1.835 -3.118 -1.275
H -0.408 1.141 -1.644
C 0.869 -1.142 -2.077
O -2.231 3.836 1.316
N -0.571 0.980 0.399
H -0.359 1.876 2.819
H -1.845 2.613 3.481
H 0.678 -1.258 0.044